Deprotonation enthalpy by substituent, computed (isolated molecules, 298.15 K, ±0.5 kcal/mol):

substituent,molecule,product,deprotonation enthalpy (kcal/mol)
methylsulfonyl,CC(=O)c1ccc(S(C)(=O)=O)[nH]1,CC(=O)c1ccc(S(C)(=O)=O)[n-]1,328.2
acetyl,CC(=O)c1ccc(C(C)=O)[nH]1,CC(=O)c1ccc(C(C)=O)[n-]1,335.8
acetamido,CC(=O)Nc1ccc(C(C)=O)[nH]1,CC(=O)Nc1ccc(C(C)=O)[n-]1,338.6
dihydroxyboryl,CC(=O)c1ccc(B(O)O)[nH]1,CC(=O)c1ccc(B(O)O)[n-]1,339.0
methylthio,CSc1ccc(C(C)=O)[nH]1,CSc1ccc(C(C)=O)[n-]1,342.5